Bond dissociation enthalpies of COC(=O)CC#CCN, calculated (isolated molecules, 298.15 K, ±0.5 kcal/mol)

| bond | radicals formed | bond dissociation enthalpy (kcal/mol) |
| --- | --- | --- |
| C-O | [CH3] (methyl radical) + NCC#CCC([O])=O | 87.7 |
| C-O | C[O] (methoxy radical) + NCC#CC[C]=O | 100.0 |
| C-C | CO[C]=O + [CH2]C#CCN | 80.1 |
| C-C | [CH2]C(=O)OC + [C]#CCN | 118.2 |
| C-C | [C]#CCC(=O)OC + [CH2]N | 117.5 |
| C-N | [CH2]C#CCC(=O)OC + [NH2] (amino radical) | 74.0 |
| C-H | [CH2]OC(=O)CC#CCN + [H] (hydrogen atom) | 99.6 |
| C-H | COC(=O)[CH]C#CCN + [H] (hydrogen atom) | 84.5 |
| C-H | COC(=O)CC#C[CH]N + [H] (hydrogen atom) | 82.1 |
| N-H | COC(=O)CC#CC[NH] + [H] (hydrogen atom) | 101.1 |